Interaction energies of C[C@@H](N)F and Cc1ccccc1, N···C (calculated, isolated molecules, molecules kept rigid in the shapes that they have in contact, zero with the same shapes far apart, ±0.4 kJ/mol):

distance (Å),energy (kJ/mol)
3.24,-10
3.44,-19
3.64,-21
3.84,-20
4.04,-18
4.34,-14
4.64,-10
5.14,-6
5.64,-4
6.64,-2
7.64,-1
9.64,0